Conformers (calculated, isolated molecules, atoms numbered as in the SMILES, hydrogens last, machine-learned potential, ±0.1 kcal/mol):

FC(F)(F)c1ccc(C/C=C/c2ccco2)cc1:

conformer,shape,ΔE (kcal/mol)
1,F1-C2-C5-C6 -146°; C7-C8-C9-C10 89°; C8-C9-C10-C11 0°; C10-C11-C12-C13 180°,0.00
2,F1-C2-C5-C6 -134°; C7-C8-C9-C10 -107°; C8-C9-C10-C11 -119°; C10-C11-C12-C13 180°,0.35
3,F1-C2-C5-C6 44°; C7-C8-C9-C10 -92°; C8-C9-C10-C11 -119°; C10-C11-C12-C13 178°,0.52
4,F1-C2-C5-C6 -152°; C7-C8-C9-C10 -89°; C8-C9-C10-C11 0°; C10-C11-C12-C13 0°,1.52
5,F1-C2-C5-C6 -56°; C7-C8-C9-C10 -102°; C8-C9-C10-C11 -122°; C10-C11-C12-C13 -8°,1.69

FC(F)(F)c1ccc(C/C=C\c2ccco2)cc1:

conformer,shape,ΔE (kcal/mol)
1,F1-C2-C5-C6 -87°; C7-C8-C9-C10 -68°; C8-C9-C10-C11 105°; C10-C11-C12-C13 175°,0.00
2,F1-C2-C5-C6 148°; C7-C8-C9-C10 -118°; C8-C9-C10-C11 -104°; C10-C11-C12-C13 -176°,0.01
3,F1-C2-C5-C6 -156°; C7-C8-C9-C10 -76°; C8-C9-C10-C11 105°; C10-C11-C12-C13 177°,0.03
4,F1-C2-C5-C6 -96°; C7-C8-C9-C10 122°; C8-C9-C10-C11 108°; C10-C11-C12-C13 172°,0.04
5,F1-C2-C5-C6 132°; C7-C8-C9-C10 -96°; C8-C9-C10-C11 -106°; C10-C11-C12-C13 -176°,0.07